**Conformers, computed (gas phase, atoms numbered as in the SMILES, hydrogens last, from a machine-learned potential, ±0.4 kJ/mol)**

CS[C@H]1CCN([N+](=O)[O-])C1:

{"conformer": "1", "shape": "C1-S2-C3-C4 176°; C5-N6-N7-O8 -164°", "relative_energy_kj_per_mol": 0.00}
{"conformer": "2", "shape": "C1-S2-C3-C4 69°; C5-N6-N7-O8 17°", "relative_energy_kj_per_mol": 1.65}
{"conformer": "3", "shape": "C1-S2-C3-C4 178°; C5-N6-N7-O8 20°", "relative_energy_kj_per_mol": 1.90}
{"conformer": "4", "shape": "C1-S2-C3-C4 73°; C5-N6-N7-O8 -160°", "relative_energy_kj_per_mol": 1.95}
{"conformer": "5", "shape": "C1-S2-C3-C4 71°; C5-N6-N7-O8 160°", "relative_energy_kj_per_mol": 2.18}

CC(C)N1CCC(C(=O)O)CC1:

{"conformer": "1", "shape": "C1-C2-N4-C5 -56°; C6-C7-C8-O9 -113°; C7-C8-O10-H25 -179°; C2 on N4 equatorial; C8 on C7 equatorial", "relative_energy_kj_per_mol": 0.00}
{"conformer": "2", "shape": "C1-C2-N4-C5 -174°; C6-C7-C8-O9 110°; C7-C8-O10-H25 179°; C2 on N4 equatorial; C8 on C7 equatorial", "relative_energy_kj_per_mol": 2.49}
{"conformer": "3", "shape": "C1-C2-N4-C5 71°; C6-C7-C8-O9 -110°; C7-C8-O10-H25 1°; C2 on N4 equatorial; C8 on C7 equatorial", "relative_energy_kj_per_mol": 20.94}
{"conformer": "4", "shape": "C1-C2-N4-C5 63°; C6-C7-C8-O9 -157°; C7-C8-O10-H25 177°", "relative_energy_kj_per_mol": 21.57}
{"conformer": "5", "shape": "C1-C2-N4-C5 178°; C6-C7-C8-O9 -161°; C7-C8-O10-H25 -3°; C2 on N4 equatorial; C8 on C7 equatorial", "relative_energy_kj_per_mol": 25.70}

NS(=O)(=O)[C@H]1CCC[C@H](C[C@H]2C[C@H]3C[C@H](/C=N\O)[C@H]3C2)C1:

{"conformer": "1", "shape": "H22-N1-S2-O3 6°; N1-S2-C5-C6 172°; C8-C9-C10-C11 179°; C9-C10-C11-C12 -172°; C14-C15-C16-N17 -172°; S2 on C5 axial; C10 on C9 equatorial", "relative_energy_kj_per_mol": 0.00}
{"conformer": "2", "shape": "H22-N1-S2-O3 -128°; N1-S2-C5-C6 61°; C8-C9-C10-C11 58°; C9-C10-C11-C12 58°; C14-C15-C16-N17 -174°; S2 on C5 equatorial; C10 on C9 axial", "relative_energy_kj_per_mol": 0.67}
{"conformer": "3", "shape": "H22-N1-S2-O3 1°; N1-S2-C5-C6 63°; C8-C9-C10-C11 64°; C9-C10-C11-C12 61°; C14-C15-C16-N17 -171°; S2 on C5 axial; C10 on C9 equatorial", "relative_energy_kj_per_mol": 1.24}
{"conformer": "4", "shape": "H22-N1-S2-O3 7°; N1-S2-C5-C6 170°; C8-C9-C10-C11 63°; C9-C10-C11-C12 59°; C14-C15-C16-N17 79°; S2 on C5 axial; C10 on C9 equatorial", "relative_energy_kj_per_mol": 6.25}
{"conformer": "5", "shape": "H22-N1-S2-O3 124°; N1-S2-C5-C6 65°; C8-C9-C10-C11 179°; C9-C10-C11-C12 -172°; C14-C15-C16-N17 -54°; S2 on C5 axial; C10 on C9 equatorial", "relative_energy_kj_per_mol": 7.45}

NS(=O)(=O)[C@H]1CCC[C@H](C[C@@H]2C[C@H]3C[C@@H](/C=N\O)[C@@H]3C2)C1:

{"conformer": "1", "shape": "H22-N1-S2-O3 -131°; N1-S2-C5-C6 63°; C8-C9-C10-C11 64°; C9-C10-C11-C12 178°; C14-C15-C16-N17 -80°; S2 on C5 axial; C10 on C9 equatorial", "relative_energy_kj_per_mol": 0.00}
{"conformer": "2", "shape": "H22-N1-S2-O3 -6°; N1-S2-C5-C6 64°; C8-C9-C10-C11 62°; C9-C10-C11-C12 178°; C14-C15-C16-N17 175°; S2 on C5 axial; C10 on C9 equatorial", "relative_energy_kj_per_mol": 1.07}
{"conformer": "3", "shape": "H22-N1-S2-O3 3°; N1-S2-C5-C6 174°; C8-C9-C10-C11 165°; C9-C10-C11-C12 -166°; C14-C15-C16-N17 -96°; S2 on C5 equatorial; C10 on C9 axial", "relative_energy_kj_per_mol": 5.00}
{"conformer": "4", "shape": "H22-N1-S2-O3 -125°; N1-S2-C5-C6 171°; C8-C9-C10-C11 172°; C9-C10-C11-C12 -162°; C14-C15-C16-N17 -125°; S2 on C5 axial; C10 on C9 equatorial", "relative_energy_kj_per_mol": 8.31}
{"conformer": "5", "shape": "H22-N1-S2-O3 -134°; N1-S2-C5-C6 66°; C8-C9-C10-C11 170°; C9-C10-C11-C12 74°; C14-C15-C16-N17 -74°; S2 on C5 axial; C10 on C9 equatorial", "relative_energy_kj_per_mol": 8.51}

C#CC/C=C\c1cccc(CO)c1:

{"conformer": "1", "shape": "C2-C3-C4-C5 -102°; C4-C5-C6-C7 -143°; C9-C10-C11-O12 -58°; C10-C11-O12-H24 -54°", "relative_energy_kj_per_mol": 0.00}
{"conformer": "2", "shape": "C2-C3-C4-C5 -104°; C4-C5-C6-C7 41°; C9-C10-C11-O12 -139°; C10-C11-O12-H24 57°", "relative_energy_kj_per_mol": 0.95}
{"conformer": "3", "shape": "C2-C3-C4-C5 -103°; C4-C5-C6-C7 -143°; C9-C10-C11-O12 119°; C10-C11-O12-H24 -55°", "relative_energy_kj_per_mol": 1.56}
{"conformer": "4", "shape": "C2-C3-C4-C5 -103°; C4-C5-C6-C7 -142°; C9-C10-C11-O12 -13°; C10-C11-O12-H24 176°", "relative_energy_kj_per_mol": 3.70}
{"conformer": "5", "shape": "C2-C3-C4-C5 104°; C4-C5-C6-C7 -40°; C9-C10-C11-O12 18°; C10-C11-O12-H24 -174°", "relative_energy_kj_per_mol": 4.99}

CCc1cccc(NC(=O)CC(=O)OC)c1:

{"conformer": "1", "shape": "C1-C2-C3-C4 -94°; C6-C7-N8-C9 173°; C7-N8-C9-O10 2°; N8-C9-C11-C12 27°; C9-C11-C12-O13 -37°; hydrogen bond N8-H···O13 1.92 Å", "relative_energy_kj_per_mol": 0.00}
{"conformer": "2", "shape": "C1-C2-C3-C4 -87°; C6-C7-N8-C9 176°; C7-N8-C9-O10 0°; N8-C9-C11-C12 29°; C9-C11-C12-O13 -38°; hydrogen bond N8-H···O13 1.93 Å", "relative_energy_kj_per_mol": 0.02}
{"conformer": "3", "shape": "C1-C2-C3-C4 84°; C6-C7-N8-C9 4°; C7-N8-C9-O10 -2°; N8-C9-C11-C12 -30°; C9-C11-C12-O13 40°; hydrogen bond N8-H···O13 1.94 Å", "relative_energy_kj_per_mol": 0.57}
{"conformer": "4", "shape": "C1-C2-C3-C4 89°; C6-C7-N8-C9 -1°; C7-N8-C9-O10 0°; N8-C9-C11-C12 31°; C9-C11-C12-O13 -43°; hydrogen bond N8-H···O13 1.95 Å", "relative_energy_kj_per_mol": 0.60}
{"conformer": "5", "shape": "C1-C2-C3-C4 -90°; C6-C7-N8-C9 -1°; C7-N8-C9-O10 0°; N8-C9-C11-C12 0°; C9-C11-C12-O13 -1°; hydrogen bond N8-H···O13 1.87 Å", "relative_energy_kj_per_mol": 1.42}